## Reaction enthalpies from bond strengths, computed (isolated molecules, 298.15 K, bond dissociation enthalpies in kcal/mol, machine-learned potential, ±0.5 kcal/mol)

CC(=O)OCCBr + S (hydrogen sulfide) → CC(=O)OCC(S)Br + [H][H] (hydrogen); broken C-H in CC(=O)OCCBr 98.9, S-H in S (hydrogen sulfide) 90.9; formed C-S in CC(=O)OCC(S)Br 72.1, H-H in [H][H] (hydrogen) 104.1; ΔH 189.8 - 176.2 = 13.6 kcal/mol